A molecule relaxed and distorted: computed positions (Å); atoms in the order of the SMILES, hydrogens last

## O=C[C@@H](O)[C@@H](O)c1ccc(C(F)(F)F)cc1

4.397 eV higher:
25
positions
O -3.708 -0.127 -1.314
C -2.611 -0.243 -0.749
C -1.948 -1.523 -0.926
O -2.684 -2.461 -1.740
C -0.458 -1.338 -1.289
O -0.603 -0.778 -2.531
C 0.314 -0.451 -0.499
C 0.661 -0.880 0.919
C 1.377 0.011 1.698
C 1.759 1.249 1.293
C 2.520 2.215 2.219
F 1.629 2.924 2.923
F 3.289 3.068 1.587
F 3.026 1.587 3.256
C 1.443 1.709 0.091
C 0.660 0.672 -0.802
H -2.257 0.627 -0.142
H -1.867 -1.799 0.243
H -3.429 -1.991 -1.916
H 0.000 -2.460 -1.174
H -1.086 -1.397 -3.096
H 0.300 -2.023 1.192
H 1.577 -0.355 2.750
H 1.698 2.585 -0.295
H 0.434 1.200 -1.919

Relaxed:
25
positions
O -3.724 -0.050 -1.352
C -2.684 -0.195 -0.756
C -1.950 -1.517 -0.792
O -2.608 -2.398 -1.662
C -0.505 -1.351 -1.282
O -0.518 -0.836 -2.592
C 0.295 -0.444 -0.387
C 0.635 -0.873 0.896
C 1.346 -0.046 1.754
C 1.730 1.219 1.324
C 2.459 2.142 2.253
F 1.614 2.972 2.884
F 3.341 2.910 1.603
F 3.128 1.476 3.200
C 1.405 1.653 0.043
C 0.690 0.822 -0.810
H -2.243 0.614 -0.157
H -1.933 -1.914 0.232
H -3.438 -1.961 -1.902
H -0.056 -2.350 -1.270
H -1.113 -1.402 -3.096
H 0.355 -1.866 1.224
H 1.611 -0.384 2.744
H 1.719 2.632 -0.290
H 0.442 1.147 -1.810